**Computed reaction enthalpies from bond strengths (gas phase, 298.15 K, bond dissociation enthalpies in kJ/mol, machine-learned potential, ±2 kJ/mol)**

CS(=O)(=O)CS(=O)(=O)NCF + ammonia, N → CS(=O)(=O)CS(=O)(=O)NCN + hydrogen fluoride, F; broken C-F in CS(=O)(=O)CS(=O)(=O)NCF 470.4, N-H in ammonia, N 448.6; formed C-N in CS(=O)(=O)CS(=O)(=O)NCN 360.3, F-H in hydrogen fluoride, F 570.3; ΔH 919.0 - 930.6 = -11.6 kJ/mol